Calculated conformers of C=C[C@H](C)CCS(C)(=O)=O (gas phase, atoms numbered as in the SMILES, hydrogens last, from a machine-learned potential, ±0.004 eV)

conformer,shape,energy above the lowest (eV)
1,C1-C2-C3-C4 -127°; C2-C3-C5-C6 -60°; C3-C5-C6-S7 -72°; C5-C6-S7-C8 -170°,0.000
2,C1-C2-C3-C4 -121°; C2-C3-C5-C6 -63°; C3-C5-C6-S7 -175°; C5-C6-S7-C8 -67°,0.017
3,C1-C2-C3-C4 -120°; C2-C3-C5-C6 -62°; C3-C5-C6-S7 174°; C5-C6-S7-C8 68°,0.021
4,C1-C2-C3-C4 -129°; C2-C3-C5-C6 -61°; C3-C5-C6-S7 -69°; C5-C6-S7-C8 -57°,0.037
5,C1-C2-C3-C4 -120°; C2-C3-C5-C6 -175°; C3-C5-C6-S7 -180°; C5-C6-S7-C8 -65°,0.060